Bond strengths (computed, isolated molecules, 298.15 K, ±0.02 eV):

**COC(=O)OCBr**

| bond | radicals formed | bond dissociation enthalpy (eV) |
| --- | --- | --- |
| C-Br | [CH2]OC(=O)OC + bromine atom, [Br] | 2.962 |
| C-O | COC([O])=O + [CH2]Br | 3.769 |
| C-O | methyl radical, [CH3] + [O]C(=O)OCBr | 3.893 |
| C-O | CO[C]=O + [O]CBr | 4.278 |
| C-H | COC(=O)O[CH]Br + hydrogen atom, [H] | 4.337 |
| C-H | [CH2]OC(=O)OCBr + hydrogen atom, [H] | 4.353 |
| C-O | methoxy radical, C[O] + O=[C]OCBr | 4.490 |

**COC(=O)OCC(C)(C)C**

| bond | radicals formed | bond dissociation enthalpy (eV) |
| --- | --- | --- |
| C-O | methyl radical, [CH3] + CC(C)(C)COC([O])=O | 3.799 |
| C-C | [CH2]OC(=O)OC + tert-butyl radical, C[C](C)C | 3.823 |
| C-C | COC(=O)OC[C](C)C + methyl radical, [CH3] | 3.828 |
| C-O | COC([O])=O + [CH2]C(C)(C)C | 3.957 |
| C-H | COC(=O)O[CH]C(C)(C)C + hydrogen atom, [H] | 4.300 |
| C-H | [CH2]OC(=O)OCC(C)(C)C + hydrogen atom, [H] | 4.324 |
| C-O | CO[C]=O + CC(C)(C)C[O] | 4.422 |
| C-O | methoxy radical, C[O] + CC(C)(C)CO[C]=O | 4.435 |
| C-H | [CH2]C(C)(C)COC(=O)OC + hydrogen atom, [H] | 4.455 |

**COC(=O)OCC(C)=O**

| bond | radicals formed | bond dissociation enthalpy (eV) |
| --- | --- | --- |
| C-C | [CH2]OC(=O)OC + acetyl radical, C[C]=O | 3.544 |
| C-O | COC([O])=O + [CH2]C(C)=O | 3.559 |
| C-C | COC(=O)OC[C]=O + methyl radical, [CH3] | 3.709 |
| C-O | methyl radical, [CH3] + CC(=O)COC([O])=O | 3.862 |
| C-H | COC(=O)O[CH]C(C)=O + hydrogen atom, [H] | 3.887 |
| C-H | [CH2]C(=O)COC(=O)OC + hydrogen atom, [H] | 4.180 |
| C-H | [CH2]OC(=O)OCC(C)=O + hydrogen atom, [H] | 4.339 |
| C-O | CO[C]=O + CC(=O)C[O] | 4.387 |
| C-O | methoxy radical, C[O] + CC(=O)CO[C]=O | 4.497 |

**COC(=O)OCC(C)C**

| bond | radicals formed | bond dissociation enthalpy (eV) |
| --- | --- | --- |
| C-O | methyl radical, [CH3] + CC(C)COC([O])=O | 3.801 |
| C-C | [CH2]OC(=O)OC + isopropyl radical, C[CH]C | 3.858 |
| C-C | C[CH]COC(=O)OC + methyl radical, [CH3] | 3.882 |
| C-O | COC([O])=O + [CH2]C(C)C | 3.931 |
| C-H | COC(=O)OC[C](C)C + hydrogen atom, [H] | 4.232 |
| C-H | COC(=O)O[CH]C(C)C + hydrogen atom, [H] | 4.283 |
| C-H | [CH2]OC(=O)OCC(C)C + hydrogen atom, [H] | 4.324 |
| C-H | [CH2]C(C)COC(=O)OC + hydrogen atom, [H] | 4.421 |
| C-O | methoxy radical, C[O] + CC(C)CO[C]=O | 4.433 |
| C-O | CO[C]=O + CC(C)C[O] | 4.441 |

**COC(=O)OCC(F)F**

| bond | radicals formed | bond dissociation enthalpy (eV) |
| --- | --- | --- |
| C-O | COC([O])=O + [CH2]C(F)F | 3.855 |
| C-O | methyl radical, [CH3] + [O]C(=O)OCC(F)F | 3.885 |
| C-C | [CH2]OC(=O)OC + F[CH]F | 4.028 |
| C-H | COC(=O)O[CH]C(F)F + hydrogen atom, [H] | 4.334 |
| C-H | [CH2]OC(=O)OCC(F)F + hydrogen atom, [H] | 4.348 |
| C-O | CO[C]=O + [O]CC(F)F | 4.435 |
| C-H | COC(=O)OC[C](F)F + hydrogen atom, [H] | 4.448 |
| C-O | methoxy radical, C[O] + O=[C]OCC(F)F | 4.508 |
| C-F | COC(=O)OC[CH]F + fluorine atom, [F] | 5.174 |

**COC(=O)OCC1CCC1**

| bond | radicals formed | bond dissociation enthalpy (eV) |
| --- | --- | --- |
| C-O | methyl radical, [CH3] + [O]C(=O)OCC1CCC1 | 3.801 |
| C-O | COC([O])=O + [CH2]C1CCC1 | 3.870 |
| C-C | [CH2]OC(=O)OC + [CH]1CCC1 | 3.949 |
| C-H | COC(=O)O[CH]C1CCC1 + hydrogen atom, [H] | 4.207 |
| C-H | COC(=O)OC[C]1CCC1 + hydrogen atom, [H] | 4.308 |
| C-H | [CH2]OC(=O)OCC1CCC1 + hydrogen atom, [H] | 4.323 |
| C-H | COC(=O)OCC1C[CH]C1 + hydrogen atom, [H] | 4.333 |
| C-H | COC(=O)OCC1[CH]CC1 + hydrogen atom, [H] | 4.356 |
| C-O | CO[C]=O + [O]CC1CCC1 | 4.427 |
| C-O | methoxy radical, C[O] + O=[C]OCC1CCC1 | 4.433 |

**COC(=O)OCCC(C)=O**

| bond | radicals formed | bond dissociation enthalpy (eV) |
| --- | --- | --- |
| C-C | [CH2]OC(=O)OC + [CH2]C(C)=O | 3.664 |
| C-C | [CH2]COC(=O)OC + acetyl radical, C[C]=O | 3.666 |
| C-C | COC(=O)OCC[C]=O + methyl radical, [CH3] | 3.700 |
| C-O | methyl radical, [CH3] + CC(=O)CCOC([O])=O | 3.820 |
| C-O | COC([O])=O + [CH2]CC(C)=O | 3.892 |
| C-H | COC(=O)OC[CH]C(C)=O + hydrogen atom, [H] | 4.074 |
| C-H | [CH2]C(=O)CCOC(=O)OC + hydrogen atom, [H] | 4.182 |
| C-H | COC(=O)O[CH]CC(C)=O + hydrogen atom, [H] | 4.302 |
| C-H | [CH2]OC(=O)OCCC(C)=O + hydrogen atom, [H] | 4.328 |
| C-O | methoxy radical, C[O] + CC(=O)CCO[C]=O | 4.454 |
| C-O | CO[C]=O + CC(=O)CC[O] | 4.458 |

**COC(=O)OCCCO**

| bond | radicals formed | bond dissociation enthalpy (eV) |
| --- | --- | --- |
| C-O | methyl radical, [CH3] + [O]C(=O)OCCCO | 3.863 |
| C-C | [CH2]COC(=O)OC + [CH2]O | 3.931 |
| C-O | COC([O])=O + [CH2]CCO | 4.046 |
| C-C | [CH2]OC(=O)OC + [CH2]CO | 4.046 |
| C-H | COC(=O)OCC[CH]O + hydrogen atom, [H] | 4.155 |
| C-O | [CH2]CCOC(=O)OC + hydroxyl radical, [OH] | 4.220 |
| C-H | [CH2]OC(=O)OCCCO + hydrogen atom, [H] | 4.340 |
| C-H | COC(=O)OC[CH]CO + hydrogen atom, [H] | 4.342 |
| C-H | COC(=O)O[CH]CCO + hydrogen atom, [H] | 4.381 |
| C-O | methoxy radical, C[O] + O=[C]OCCCO | 4.490 |
| C-O | CO[C]=O + [O]CCCO | 4.545 |
| O-H | COC(=O)OCCC[O] + hydrogen atom, [H] | 4.697 |